Calculated electron affinities of radicals (isolated molecules, 298.15 K, from a machine-learned potential, ±0.02 eV)

radical                 anion                    electron affinity (eV)
CSc1ccc(C([O])=O)nc1    CSc1ccc(C(=O)[O-])nc1    3.604
[CH2]C(=O)c1ccc(SC)nc1  [CH2-]C(=O)c1ccc(SC)nc1  2.276
CSc1ccc(C([NH])=O)cn1   CSc1ccc(C([NH-])=O)cn1   3.256